Calculated isomers of C7H10O (gas phase, 298.15 K, from a machine-learned potential, ±0.18 kcal/mol)

isomer	relative enthalpy (kcal/mol)
O=C/C=C/CC1CC1	0.0
O=C/C=C\CC1CC1	2.9